## Conformers (computed, gas phase, atoms numbered as in the SMILES, hydrogens last, ±0.1 kcal/mol)

### C[S@@](=O)CCCCl

conformer: shape | relative energy (kcal/mol)
1: C1-S2-C4-C5 -172°; S2-C4-C5-C6 -64°; C4-C5-C6-Cl7 -61° | 0.00
2: C1-S2-C4-C5 -176°; S2-C4-C5-C6 175°; C4-C5-C6-Cl7 62° | 0.25
3: C1-S2-C4-C5 -67°; S2-C4-C5-C6 -163°; C4-C5-C6-Cl7 -63° | 0.76
4: C1-S2-C4-C5 -172°; S2-C4-C5-C6 -177°; C4-C5-C6-Cl7 -62° | 1.08
5: C1-S2-C4-C5 -99°; S2-C4-C5-C6 68°; C4-C5-C6-Cl7 59° | 1.13

### COC(=O)c1cccc(Cl)c1[C@@H](O)S(N)(=O)=O

1: C1-O2-C3-O4 -7°; O2-C3-C5-C6 41°; C9-C11-C12-O13 127°; C11-C12-O13-H25 44°; C11-C12-S14-N15 180°; hydrogen bond O13-H···O4 1.70 Å | 0.00
2: C1-O2-C3-O4 -6°; O2-C3-C5-C6 42°; C9-C11-C12-O13 126°; C11-C12-O13-H25 45°; C11-C12-S14-N15 173°; hydrogen bond O13-H···O4 1.71 Å | 1.25
3: C1-O2-C3-O4 -5°; O2-C3-C5-C6 32°; C9-C11-C12-O13 113°; C11-C12-O13-H25 56°; C11-C12-S14-N15 -131°; hydrogen bond O13-H···O4 1.82 Å; hydrogen bond N15-H···O4 2.26 Å | 1.78
4: C1-O2-C3-O4 -6°; O2-C3-C5-C6 41°; C9-C11-C12-O13 123°; C11-C12-O13-H25 49°; C11-C12-S14-N15 59°; hydrogen bond O13-H···O4 1.72 Å | 2.40

### C=CCOC(=O)NCOC(C)=O

1: C1-C2-C3-O4 -116°; C2-C3-O4-C5 84°; C3-O4-C5-O6 7°; O4-C5-N7-C8 -170°; C5-N7-C8-O9 87° | 0.00
2: C1-C2-C3-O4 126°; C2-C3-O4-C5 180°; C3-O4-C5-O6 2°; O4-C5-N7-C8 -170°; C5-N7-C8-O9 88° | 0.08
3: C1-C2-C3-O4 -124°; C2-C3-O4-C5 -174°; C3-O4-C5-O6 1°; O4-C5-N7-C8 -168°; C5-N7-C8-O9 81° | 2.46
4: C1-C2-C3-O4 -124°; C2-C3-O4-C5 -177°; C3-O4-C5-O6 0°; O4-C5-N7-C8 168°; C5-N7-C8-O9 -81° | 2.48
5: C1-C2-C3-O4 0°; C2-C3-O4-C5 177°; C3-O4-C5-O6 -1°; O4-C5-N7-C8 168°; C5-N7-C8-O9 -82° | 2.58

### N#CCNc1cccc([N+](=O)[O-])c1

1: C2-C3-N4-C5 61°; C3-N4-C5-C6 16°; C8-C9-N10-O11 1° | 0.00
2: C2-C3-N4-C5 62°; C3-N4-C5-C6 -164°; C8-C9-N10-O11 -177° | 0.03
3: C2-C3-N4-C5 173°; C3-N4-C5-C6 -165°; C8-C9-N10-O11 178° | 0.76
4: C2-C3-N4-C5 -81°; C3-N4-C5-C6 20°; C8-C9-N10-O11 1° | 0.89
5: C2-C3-N4-C5 -173°; C3-N4-C5-C6 -18°; C8-C9-N10-O11 178° | 1.25

### C[Si](C)(C)[C@@]1(CCCC2CCCC2)CC[C@@H]2CN[C@@H]3CCC[C@@]23C1

1: C1-Si2-C5-C6 82°; Si2-C5-C6-C7 -62°; C5-C6-C7-C8 -171°; C6-C7-C8-C9 63°; C7-C8-C9-C10 174°; Si2 on C5 axial; C6 on C5 equatorial; C17 on C16 axial; C22 on C23 axial; C19 on C23 equatorial | 0.00
2: C1-Si2-C5-C6 -154°; Si2-C5-C6-C7 -64°; C5-C6-C7-C8 -171°; C6-C7-C8-C9 -70°; C7-C8-C9-C10 176°; Si2 on C5 axial; C6 on C5 equatorial; C17 on C16 axial; C22 on C23 axial; C19 on C23 equatorial | 0.08
3: C1-Si2-C5-C6 74°; Si2-C5-C6-C7 -173°; C5-C6-C7-C8 -174°; C6-C7-C8-C9 177°; C7-C8-C9-C10 174°; Si2 on C5 axial; C6 on C5 equatorial; C17 on C16 axial; C22 on C23 axial; C19 on C23 equatorial | 0.63
4: C1-Si2-C5-C6 -160°; Si2-C5-C6-C7 -171°; C5-C6-C7-C8 -173°; C6-C7-C8-C9 179°; C7-C8-C9-C10 60°; Si2 on C5 axial; C6 on C5 equatorial; C17 on C16 axial; C22 on C23 axial; C19 on C23 equatorial | 0.66
5: C1-Si2-C5-C6 -155°; Si2-C5-C6-C7 -57°; C5-C6-C7-C8 -66°; C6-C7-C8-C9 -163°; C7-C8-C9-C10 179°; Si2 on C5 axial; C6 on C5 equatorial; C17 on C16 axial; C22 on C23 axial; C19 on C23 equatorial | 1.70

### C[Si](C)(C)[C@@]1(CCCC2CCCC2)CC[C@@H]2CN[C@@H]3CCC[C@]23C1

1: C1-Si2-C5-C6 -159°; Si2-C5-C6-C7 -61°; C5-C6-C7-C8 -172°; C6-C7-C8-C9 -177°; C7-C8-C9-C10 -66°; Si2 on C5 equatorial; C6 on C5 axial; C17 on C16 equatorial; C22 on C23 axial; C19 on C23 equatorial | 0.00
2: C1-Si2-C5-C6 -78°; Si2-C5-C6-C7 52°; C5-C6-C7-C8 169°; C6-C7-C8-C9 -64°; C7-C8-C9-C10 -55°; Si2 on C5 equatorial; C6 on C5 axial; C17 on C16 equatorial; C22 on C23 axial; C19 on C23 equatorial | 0.31
3: C1-Si2-C5-C6 -83°; Si2-C5-C6-C7 54°; C5-C6-C7-C8 -179°; C6-C7-C8-C9 -178°; C7-C8-C9-C10 -178°; Si2 on C5 equatorial; C6 on C5 axial; C17 on C16 equatorial; C22 on C23 axial; C19 on C23 equatorial | 0.38
4: C1-Si2-C5-C6 -79°; Si2-C5-C6-C7 53°; C5-C6-C7-C8 173°; C6-C7-C8-C9 179°; C7-C8-C9-C10 64°; Si2 on C5 equatorial; C6 on C5 axial; C17 on C16 equatorial; C22 on C23 axial; C19 on C23 equatorial | 0.44
5: C1-Si2-C5-C6 83°; Si2-C5-C6-C7 -62°; C5-C6-C7-C8 -170°; C6-C7-C8-C9 -80°; C7-C8-C9-C10 -173°; Si2 on C5 equatorial; C6 on C5 axial; C17 on C16 equatorial; C22 on C23 axial; C19 on C23 equatorial | 0.89